# Enthalpies of isomers (calculated, gas phase, 298.15 K)

## C7H12FNO (±0.02 eV)

| isomer | relative enthalpy (eV) |
| --- | --- |
| CC(=O)N[C@@H]1CC[C@@H]1CF | 0.000 |
| C=CCN(C)C(=O)CCF | 0.318 |
| C=CCCN(C=O)CCF | 0.403 |
| C=C[C@@H](CN)O/C=C/CF | 1.544 |
| C=C(F)CO/C=C/N(C)C | 1.981 |
| FN1CCO[C@@H](C2CC2)C1 | 2.900 |

## C16H16O (±0.012 eV)

| isomer | relative enthalpy (eV) |
| --- | --- |
| C1=C[C@@H](c2ccco2)[C@H](c2ccccc2)CC1 | 0.000 |
| C1=C[C@@H](c2ccco2)[C@@H](c2ccccc2)CC1 | 0.014 |

## C12H14OS (±0.01 eV)

| isomer | relative enthalpy (eV) |
| --- | --- |
| CSc1cccc(/C=C/CC(C)=O)c1 | 0.000 |
| CSc1cccc(/C=C\CC(C)=O)c1 | 0.008 |

## C14H11NO3 (±0.03 eV)

| isomer | relative enthalpy (eV) |
| --- | --- |
| O=C(CC(=O)c1ccncc1)Oc1ccccc1 | 0.000 |
| N#Cc1ccc(CC(=O)OCc2ccco2)cc1 | 0.464 |
| C#CCC(=O)/C(=C/C=C)c1ccc([N+](=O)[O-])cc1 | 5.264 |

## C10H12O3 (±0.01 eV)

| isomer | relative enthalpy (eV) |
| --- | --- |
| CC#CCOC(=O)/C=C/CC(C)=O | 0.000 |
| CC#CCOC(=O)/C=C\CC(C)=O | 0.003 |

## C11H12S (±0.01 eV)

| isomer | relative enthalpy (eV) |
| --- | --- |
| C=Cc1cccc(/C=C/CS)c1 | 0.000 |
| C=Cc1cccc(/C=C\CS)c1 | 0.066 |

## C9H13FN4O3S (±0.012 eV)

| isomer | relative enthalpy (eV) |
| --- | --- |
| COC(=O)N(N)c1nsc2c1[C@@H](F)[C@@H](N)CCO2 | 0.000 |
| COC(=O)N(N)c1nsc2c1[C@@H](F)[C@H](N)CCO2 | 0.026 |

## C7H11NO2 (±0.02 eV)

| isomer | relative enthalpy (eV) |
| --- | --- |
| C#CCN(C)C(=O)CCO | 0.000 |
| C#CCC(=N)OCCOC | 0.877 |